# Conformers (computed, gas phase, atoms numbered as in the SMILES, hydrogens last, ±0.1 kcal/mol)

## C[Si](C)(C)[C@@H]1S[C@@H]2CCCCC[C@@]23[C@H](/C=N\O)CC[C@]3(C=O)S1

| conformer | shape | ΔE (kcal/mol) |
| --- | --- | --- |
| 1 | C1-Si2-C5-S6 -179°; C13-C14-C15-N16 121°; C15-N16-O17-H47 180°; C19-C20-C21-O22 137°; Si2 on C5 equatorial; C8 on C7 equatorial; C12 on C13 axial; C14 on C13 equatorial; C19 on C20 equatorial; C21 on C20 axial | 0.00 |
| 2 | C1-Si2-C5-S6 60°; C13-C14-C15-N16 113°; C15-N16-O17-H47 178°; C19-C20-C21-O22 136°; Si2 on C5 equatorial; C8 on C7 equatorial; C12 on C13 axial; C14 on C13 equatorial; C19 on C20 equatorial; C21 on C20 axial | 0.44 |
| 3 | C1-Si2-C5-S6 -175°; C13-C14-C15-N16 104°; C15-N16-O17-H47 177°; C19-C20-C21-O22 138°; Si2 on C5 equatorial; C8 on C7 equatorial; C12 on C13 axial; C14 on C13 equatorial; C19 on C20 equatorial; C21 on C20 axial | 1.21 |

## C[Si](C)(C)[C@@H]1S[C@H]2CCCCC[C@@]23[C@@H](/C=N\O)CC[C@]3(C=O)S1

| conformer | shape | ΔE (kcal/mol) |
| --- | --- | --- |
| 1 | C1-Si2-C5-S6 57°; C13-C14-C15-N16 -169°; C15-N16-O17-H47 179°; C19-C20-C21-O22 -90° | 0.00 |
| 2 | C1-Si2-C5-S6 57°; C13-C14-C15-N16 -159°; C15-N16-O17-H47 180°; C19-C20-C21-O22 50° | 0.77 |

## CN[C@@H]1CN[C@@H](Oc2noc(S(N)(=O)=O)n2)[C@@H]2CCN[C@@H]21

| conformer | shape | ΔE (kcal/mol) |
| --- | --- | --- |
| 1 | C1-N2-C3-C4 -70°; N5-C6-O7-C8 -156°; C6-O7-C8-N9 -3°; O10-C11-S12-N13 177°; C11-S12-N13-H31 66° | 0.00 |
| 2 | C1-N2-C3-C4 -71°; N5-C6-O7-C8 -62°; C6-O7-C8-N9 172°; O10-C11-S12-N13 38°; C11-S12-N13-H31 -110° | 1.49 |
| 3 | C1-N2-C3-C4 -69°; N5-C6-O7-C8 -80°; C6-O7-C8-N9 -10°; O10-C11-S12-N13 178°; C11-S12-N13-H31 66°; N2 on C3 equatorial; O7 on C6 equatorial; C18 on C17 equatorial; N20 on C21 axial | 2.06 |
| 4 | C1-N2-C3-C4 -67°; N5-C6-O7-C8 -133°; C6-O7-C8-N9 -4°; O10-C11-S12-N13 -173°; C11-S12-N13-H31 69°; N2 on C3 equatorial; O7 on C6 equatorial; C18 on C17 equatorial; N20 on C21 axial | 2.21 |
| 5 | C1-N2-C3-C4 -70°; N5-C6-O7-C8 -160°; C6-O7-C8-N9 -175°; O10-C11-S12-N13 -30°; C11-S12-N13-H31 -112° | 3.05 |